Bond strengths of C#CC(C)CCC(N)=O, calculated (isolated molecules, 298.15 K, machine-learned potential, ±2 kJ/mol)

bond,radicals formed,bond dissociation enthalpy (kJ/mol)
C-C,C#C[CH]C + [CH2]CC(N)=O,330.6
C-C,C#C[CH]CCC(N)=O + [CH3],331.8
C-H,C#C[C](C)CCC(N)=O + [H],365.1
C-C,C#CC(C)C[CH2] + N[C]=O,370.3
C-C,C#CC([CH2])C + [CH2]C(N)=O,371.7
C-H,C#CC(C)C[CH]C(N)=O + [H],397.2
C-N,C#CC(C)CC[C]=O + [NH2],414.7
C-H,C#CC(C)[CH]CC(N)=O + [H],424.2
C-H,C#CC([CH2])CCC(N)=O + [H],429.7
N-H,C#CC(C)CCC([NH])=O + [H],469.5
C-C,[C]#C + C[CH]CCC(N)=O,523.9
C-H,[C]#CC(C)CCC(N)=O + [H],555.3